Bond dissociation enthalpies, computed (isolated molecules, 298.15 K, ±2 kJ/mol)

Nc1ccc(Cc2ccccc2)o1:

bond: radicals formed | bond dissociation enthalpy (kJ/mol)
N-H: [NH]c1ccc(Cc2ccccc2)o1 + hydrogen atom, [H] | 322.0
C-H: Nc1ccc([CH]c2ccccc2)o1 + hydrogen atom, [H] | 325.2
C-C: [CH2]c1ccc(N)o1 + phenyl radical, [c]1ccccc1 | 356.8
C-C: Nc1cc[c]o1 + benzyl radical, [CH2]c1ccccc1 | 420.1
C-N: amino radical, [NH2] + [c]1ccc(Cc2ccccc2)o1 | 462.0
C-H: Nc1ccc(Cc2c[c]ccc2)o1 + hydrogen atom, [H] | 470.9
C-H: Nc1ccc(Cc2[c]cccc2)o1 + hydrogen atom, [H] | 471.1
C-H: Nc1ccc(Cc2cc[c]cc2)o1 + hydrogen atom, [H] | 472.0
C-H: Nc1c[c]c(Cc2ccccc2)o1 + hydrogen atom, [H] | 500.4
C-H: Nc1[c]cc(Cc2ccccc2)o1 + hydrogen atom, [H] | 503.6

COC(=O)c1c[nH]c(O)n1:

O-H: COC(=O)c1c[nH]c([O])n1 + hydrogen atom, [H] | 335.9
C-O: methyl radical, [CH3] + [O]C(=O)c1c[nH]c(O)n1 | 365.9
N-H: COC(=O)C1=C[N]C(O)=N1 + hydrogen atom, [H] | 375.0
C-H: [CH2]OC(=O)c1c[nH]c(O)n1 + hydrogen atom, [H] | 413.8
C-O: methoxy radical, C[O] + O=[C]c1c[nH]c(O)n1 | 416.9
C-C: CO[C]=O + Oc1n[c]c[nH]1 | 472.9
C-O: COC(=O)c1c[nH][c]n1 + hydroxyl radical, [OH] | 501.1
C-H: COC(=O)c1[c][nH]c(O)n1 + hydrogen atom, [H] | 510.9

COC(=O)c1nc2ccc(F)cc2[nH]1:

C-O: methyl radical, [CH3] + [O]C(=O)c1nc2ccc(F)cc2[nH]1 | 379.1
C-H: [CH2]OC(=O)c1nc2ccc(F)cc2[nH]1 + hydrogen atom, [H] | 416.4
C-O: methoxy radical, C[O] + O=[C]c1nc2ccc(F)cc2[nH]1 | 427.0
N-H: COC(=O)C1=Nc2ccc(F)cc2[N]1 + hydrogen atom, [H] | 434.4
C-C: CO[C]=O + Fc1ccc2n[c][nH]c2c1 | 462.1
C-H: COC(=O)c1nc2[c]cc(F)cc2[nH]1 + hydrogen atom, [H] | 481.8
C-H: COC(=O)c1nc2c[c]c(F)cc2[nH]1 + hydrogen atom, [H] | 483.5
C-H: COC(=O)c1nc2ccc(F)[c]c2[nH]1 + hydrogen atom, [H] | 487.2
C-F: COC(=O)c1nc2cc[c]cc2[nH]1 + fluorine atom, [F] | 528.4

Nc1ccnc(-c2ccccc2)c1:

N-H: [NH]c1ccnc(-c2ccccc2)c1 + hydrogen atom, [H] | 401.7
C-N: amino radical, [NH2] + [c]1ccnc(-c2ccccc2)c1 | 443.7
C-H: Nc1c[c]nc(-c2ccccc2)c1 + hydrogen atom, [H] | 447.3
C-H: Nc1ccnc(-c2[c]cccc2)c1 + hydrogen atom, [H] | 465.3
C-H: Nc1[c]c(-c2ccccc2)ncc1 + hydrogen atom, [H] | 469.9
C-H: Nc1ccnc(-c2c[c]ccc2)c1 + hydrogen atom, [H] | 470.5
C-H: Nc1ccnc(-c2cc[c]cc2)c1 + hydrogen atom, [H] | 471.9
C-C: Nc1c[c]ncc1 + phenyl radical, [c]1ccccc1 | 477.3
C-H: Nc1[c]cnc(-c2ccccc2)c1 + hydrogen atom, [H] | 477.9

NC(=O)c1ccc(O)cc1:

O-H: NC(=O)c1ccc([O])cc1 + hydrogen atom, [H] | 371.4
C-N: amino radical, [NH2] + O=[C]c1ccc(O)cc1 | 407.6
C-C: N[C]=O + Oc1cc[c]cc1 | 427.5
N-H: [NH]C(=O)c1ccc(O)cc1 + hydrogen atom, [H] | 460.3
C-H: NC(=O)c1[c]cc(O)cc1 + hydrogen atom, [H] | 463.6
C-O: NC(=O)c1cc[c]cc1 + hydroxyl radical, [OH] | 470.0
C-H: NC(=O)c1c[c]c(O)cc1 + hydrogen atom, [H] | 474.5

CC(=O)OCCCCCC#N:

C-C: [CH2]CCCOC(C)=O + [CH2]C#N | 352.5
C-C: [CH2]OC(C)=O + [CH2]CCCC#N | 376.7
C-O: CC([O])=O + [CH2]CCCCC#N | 376.8
C-C: [CH2]COC(C)=O + [CH2]CCC#N | 382.2
C-C: [CH2]CCOC(C)=O + [CH2]CC#N | 383.6
C-H: CC(=O)OCCCC[CH]C#N + hydrogen atom, [H] | 386.3
C-C: methyl radical, [CH3] + N#CCCCCCO[C]=O | 399.5
C-H: CC(=O)OC[CH]CCCC#N + hydrogen atom, [H] | 408.4
C-H: CC(=O)O[CH]CCCCC#N + hydrogen atom, [H] | 409.8
C-H: CC(=O)OCC[CH]CCC#N + hydrogen atom, [H] | 413.5
C-H: CC(=O)OCCC[CH]CC#N + hydrogen atom, [H] | 414.3
C-H: [CH2]C(=O)OCCCCCC#N + hydrogen atom, [H] | 417.0
C-O: acetyl radical, C[C]=O + N#CCCCCC[O] | 420.8
C-C: [CH2]CCCCOC(C)=O + [C]#N | 511.5